# Bonds broken and formed (calculated, isolated molecules, 298.15 K, bond dissociation enthalpies in kJ/mol, machine-learned potential, ±2 kJ/mol)

COCCNC(=O)CC(F)(F)F + S (hydrogen sulfide) -> O=C(S)CC(F)(F)F + COCCN
Broken: C-N in COCCNC(=O)CC(F)(F)F 418, S-H in S (hydrogen sulfide) 380
Formed: C-S in O=C(S)CC(F)(F)F 307, N-H in COCCN 421
ΔH = 798 - 728 = 70 kJ/mol

NC(=O)c1ccnc(C=O)n1 + C (methane) -> CC(=O)c1nccc(C(N)=O)n1 + [H][H] (hydrogen)
Broken: C-H in NC(=O)c1ccnc(C=O)n1 387, C-H in C (methane) 438
Formed: C-C in CC(=O)c1nccc(C(N)=O)n1 367, H-H in [H][H] (hydrogen) 435
ΔH = 825 - 802 = 23 kJ/mol

CC(=O)OOC(=O)CC1CO1 + C (methane) -> CCC(=O)OOC(C)=O + C1CO1 (ethylene oxide)
Broken: C-C in CC(=O)OOC(=O)CC1CO1 386, C-H in C (methane) 438
Formed: C-C in CCC(=O)OOC(C)=O 366, C-H in C1CO1 (ethylene oxide) 435
ΔH = 824 - 801 = 23 kJ/mol